## Computed heats of reaction (isolated molecules, 298.15 K, ±0.03 eV)

reaction: type | reaction enthalpy (eV) | Gibbs energy of reaction (eV)
O=CCNC(=O)O + OCCl -> O=CCNC(=O)OCCl + water, O: reverse of the hydrolysis of the C(=O)-O bond | 0.044 | 0.113
COC(O)CNC(=O)OCCl -> O=CCNC(=O)OCCl + methanol, CO: reverse of the addition of methanol to the carbonyl group | 0.663 | 0.074
N#CC(O)CNC(=O)OCCl -> O=CCNC(=O)OCCl + hydrogen cyanide, C#N: reverse of the addition of hydrogen cyanide to the carbonyl group | 0.637 | 0.159
O=CC(Cl)NC(=O)OCCl + hydrogen chloride, Cl -> O=CCNC(=O)OCCl + chlorine, ClCl: reverse of the chlorination of a saturated carbon | 1.296 | 1.268
O=CCNC(=O)OC(Cl)Cl + hydrogen chloride, Cl -> O=CCNC(=O)OCCl + chlorine, ClCl: reverse of the chlorination of a saturated carbon | 1.173 | 1.150
O=C(NCC(O)O)OCCl -> O=CCNC(=O)OCCl + water, O: reverse of the hydration of the carbonyl group | 0.458 | -0.064
O=C(O)CNC(=O)OCCl + water, O -> O=CCNC(=O)OCCl + hydrogen peroxide, OO: reverse of the oxidation of the C(=O)-H group with hydrogen peroxide | 3.854 | 3.796
O=C(NCC=NO)OCCl + water, O -> O=CCNC(=O)OCCl + hydroxylamine, NO: reverse of the oxime formation | 0.521 | 0.482
acetaldehyde, CC=O + CNC(=O)OCO -> O=CCNC(=O)OCO + methane, C: reverse of the exchange of groups with methane | -0.161 | -0.029
O=CC(Cl)NC(=O)OCO + hydrogen chloride, Cl -> O=CCNC(=O)OCO + chlorine, ClCl: reverse of the chlorination of a saturated carbon | 1.230 | 1.207
O=C(NCC(O)O)OCO -> O=CCNC(=O)OCO + water, O: reverse of the hydration of the carbonyl group | 0.377 | -0.132
CN=CCNC(=O)OCO + water, O -> O=CCNC(=O)OCO + methylamine, CN: reverse of the imine formation with methylamine | 0.081 | 0.039
NCC=O + O=C(O)OCO -> O=CCNC(=O)OCO + water, O: reverse of the hydrolysis of the C(=O)-N bond | -0.386 | -0.324
O=C(O)CNC(=O)OCO + water, O -> O=CCNC(=O)OCO + hydrogen peroxide, OO: reverse of the oxidation of the C(=O)-H group with hydrogen peroxide | 3.807 | 3.758
O=CCNC(=O)OC=O + hydrogen, [H][H] -> O=CCNC(=O)OCO: reverse of the loss of hydrogen from the alcohol | -0.602 | -0.192
O=CCNC(=O)OC(O)Cl + hydrogen chloride, Cl -> O=CCNC(=O)OCO + chlorine, ClCl: reverse of the chlorination of a saturated carbon | 1.251 | 1.216
O=CC(Cl)NC(=O)OCS + hydrogen chloride, Cl -> O=CCNC(=O)OCS + chlorine, ClCl: reverse of the chlorination of a saturated carbon | 1.234 | 1.202
O=CCNC(=O)O + OCS -> O=CCNC(=O)OCS + water, O: reverse of the hydrolysis of the C(=O)-O bond | -0.129 | -0.051
COC(O)CNC(=O)OCS -> O=CCNC(=O)OCS + methanol, CO: reverse of the addition of methanol to the carbonyl group | 0.540 | -0.015
O=C(O)CNC(=O)OCS + water, O -> O=CCNC(=O)OCS + hydrogen peroxide, OO: reverse of the oxidation of the C(=O)-H group with hydrogen peroxide | 3.807 | 3.755
N#CC(O)CNC(=O)OCS -> O=CCNC(=O)OCS + hydrogen cyanide, C#N: reverse of the addition of hydrogen cyanide to the carbonyl group | 0.589 | 0.083
acetaldehyde, CC=O + CNC(=O)OCS -> O=CCNC(=O)OCS + methane, C: reverse of the exchange of groups with methane | -0.163 | -0.030
CN=CCNC(=O)OCS + water, O -> O=CCNC(=O)OCS + methylamine, CN: reverse of the imine formation with methylamine | 0.272 | 0.207
formaldehyde, C=O + CCNC(=O)OCS -> O=CCNC(=O)OCS + methane, C: reverse of the exchange of groups with methane | -0.432 | -0.368
N#CC(O)COC(=O)NCC(F)(F)F -> O=CCOC(=O)NCC(F)(F)F + hydrogen cyanide, C#N: reverse of the addition of hydrogen cyanide to the carbonyl group | 0.688 | 0.171
COC(O)COC(=O)NCC(F)(F)F -> O=CCOC(=O)NCC(F)(F)F + methanol, CO: reverse of the addition of methanol to the carbonyl group | 0.643 | 0.060
CN=CCOC(=O)NCC(F)(F)F + water, O -> O=CCOC(=O)NCC(F)(F)F + methylamine, CN: reverse of the imine formation with methylamine | 0.220 | 0.176
O=C(O)COC(=O)NCC(F)(F)F + water, O -> O=CCOC(=O)NCC(F)(F)F + hydrogen peroxide, OO: reverse of the oxidation of the C(=O)-H group with hydrogen peroxide | 3.829 | 3.765
O=CCOC(=O)NC(Cl)C(F)(F)F + hydrogen chloride, Cl -> O=CCOC(=O)NCC(F)(F)F + chlorine, ClCl: reverse of the chlorination of a saturated carbon | 1.113 | 1.069
O=C(O)NCC(F)(F)F + O=CCO -> O=CCOC(=O)NCC(F)(F)F + water, O: reverse of the hydrolysis of the C(=O)-O bond | -0.019 | 0.048
O=C(NCC(F)(F)F)OCC(O)O -> O=CCOC(=O)NCC(F)(F)F + water, O: reverse of the hydration of the carbonyl group | 0.441 | -0.075
O=C(NCC(F)(F)F)OCC=NO + water, O -> O=CCOC(=O)NCC(F)(F)F + hydroxylamine, NO: reverse of the oxime formation | 0.584 | 0.517